Calculated geometry (isolated molecules, Å, at the energy minimum)

**C=C[C@H]1[C@@H](OCC)N(CN)[C@]1(C)C(C)C, C12H24N2O**

39
C12H24N2O
C 1.08 -1.75 2.48
H -2.20 0.51 -3.69
H 1.78 0.43 -0.50
H -2.40 0.61 -1.27
H -0.61 2.88 -2.24
C 0.05 1.99 1.28
H 1.40 -1.95 -0.53
H 2.81 -0.93 3.45
H 3.17 -1.96 2.06
H 1.25 0.21 -2.17
H -1.21 -0.78 -3.02
H -0.02 2.84 0.59
H -2.34 2.75 -2.49
C -1.46 0.94 -1.71
C 0.35 -2.08 -0.74
C -0.57 -1.02 -0.27
H -1.08 -0.79 1.94
N -0.58 2.22 2.57
H -0.45 0.70 -3.62
H 2.66 -2.69 3.58
C 2.52 -1.84 2.92
C -1.32 0.30 -3.09
C -0.36 0.46 -0.75
H -1.10 -3.35 -1.62
H -1.71 2.92 -0.85
H 0.65 -3.93 -1.72
H 1.19 1.81 -1.44
C -0.38 -0.46 1.16
N -0.62 0.87 0.66
C -1.53 2.46 -1.82
H -0.08 2.92 3.09
H 1.11 1.79 1.47
H 0.78 -2.66 1.94
O 0.94 -0.62 1.64
H -1.61 -1.31 -0.43
H -1.53 2.54 2.43
H 0.41 -1.64 3.35
C -0.06 -3.18 -1.39
C 1.05 0.75 -1.24

Rotational constants (GHz): 0.734, 0.497, 0.337

**CCNC[C@]1(SC)CC[C@H]([C@H](O)c2cncc(C(=O)O)n2)C1, C15H23N3O3S**

45
C15H23N3O3S
H 4.18 -1.09 -1.96
C -4.35 -1.37 -0.32
H 6.01 1.09 -0.85
H 2.52 0.86 1.79
C -0.21 0.01 0.29
S 0.87 2.30 -0.84
H -2.24 0.20 3.12
H -0.00 -1.06 0.43
H 5.51 0.93 -2.53
C 1.12 0.76 0.10
C -0.79 0.56 1.59
N -4.91 0.88 0.20
O -5.50 -2.70 -1.91
H 0.29 1.28 3.36
H -5.94 -0.25 -1.21
H -3.16 -3.32 -0.17
H -3.72 1.74 1.63
H 4.70 -0.99 -0.29
H 1.55 2.30 1.60
C 0.68 1.66 -2.51
H 1.62 1.23 -2.85
N -3.33 -1.40 0.56
N 3.36 0.52 -0.96
C -5.13 -0.24 -0.50
C 2.16 -0.16 -0.53
H -1.87 -2.16 1.83
H 3.62 1.23 -0.28
C -3.90 0.84 1.06
H 0.71 -0.35 2.81
H 1.72 -0.66 -1.40
C -3.10 -0.29 1.25
C 5.71 0.38 -1.61
H 0.43 2.51 -3.14
C 0.45 0.66 2.48
H 2.37 -0.95 0.21
O -3.78 -3.63 -0.84
H 6.55 -0.30 -1.79
C 4.48 -0.39 -1.18
C 1.52 1.21 1.54
H -0.86 0.12 -0.57
H -1.17 1.57 1.39
C -1.92 -0.27 2.19
C -4.62 -2.62 -1.11
O -1.50 -1.58 2.50
H -0.12 0.93 -2.58

Rotational constants (GHz): 0.418, 0.124, 0.118